# Proton affinities of C=CC(O)S(C)(=O)=O (calculated, isolated molecules, 298.15 K, ±1.9 kJ/mol)

| ion formed | atom | proton affinity (kJ/mol) |
| --- | --- | --- |
| C=CC(O)S(C)(=O)=[OH+] | O | 806.1 |